## Reaction energies, computed (gas phase, 298.15 K, ±0.8 kcal/mol)

| reaction | heat of reaction (kcal/mol) | Gibbs energy of reaction (kcal/mol) |
| --- | --- | --- |
| C=CPC[Si](C)(C)C + ClCl = C=CPC(Cl)[Si](C)(C)C + Cl | -27.9 | -27.1 |
| CC(=O)C1CC(Cc2ccccc2)CO1 + O[N+](=O)[O-] = CC(=O)C1CC(Cc2ccccc2[N+](=O)[O-])CO1 + O | -28.2 | -26.2 |